Molecules in contact (calculated, gas phase, best geometry found, against the relaxed molecules far apart, from a machine-learned potential, ±0.1 kcal/mol):

| pair | binding energy (kcal/mol) | closest contact |
| --- | --- | --- |
| CC[C@@H](C)F with CN(C)C (trimethylamine) | 2.9 | H···H 2.51 Å |
| C1CCOC1 (tetrahydrofuran) with Fc1ccccc1 (fluorobenzene) | 3.5 | O···H 2.44 Å |
| O=C[C@@H]1CS1 with F (hydrogen fluoride) | 9.4 | O···H 1.70 Å |